Isomers of C11H8N2O, calculated (gas phase, 298.15 K, machine-learned potential, ±0.03 eV)

| isomer | relative enthalpy (eV) |
| --- | --- |
| C#Cc1cc(Oc2ccccc2)[nH]n1 | 0.391 |
| C#CCc1nccc(-c2ccco2)n1 | 0.000 |